Heats of reaction, computed (isolated molecules, 298.15 K, machine-learned potential, ±4 kJ/mol)

reaction: type; heat of reaction (kJ/mol); ΔG (kJ/mol)
CC(=O)CNC(=O)c1ccc(Cl)c(N(C)C)c1 + Cl (hydrogen chloride) → CC(=O)CNC(=O)c1cccc(N(C)C)c1 + ClCl (chlorine): reverse of the chlorination of the aromatic ring; 114; 109